Proton affinities (computed, gas phase, 298.15 K, machine-learned potential, ±0.5 kcal/mol)

O=CCC(N=O)c1cccs1

ion formed: atom | proton affinity (kcal/mol)
O=NC(CC=[OH+])c1cccs1: O | 191.7

O=CCC(N=O)c1ccncc1

O=CCC(N=O)c1cc[nH+]cc1: N | 223.6
O=NC(CC=[OH+])c1ccncc1: O | 193.4